Tautomers, computed (gas phase, 298.15 K, machine-learned potential, ±3 kJ/mol)

tautomer A	tautomer B	ΔH (A to B) (kJ/mol)	ΔG (A to B) (kJ/mol)
NCC1CN(C(=O)CCO)CCCC(O)(S)C1	NCC1CN(C(O)=CCO)CCCC(O)(S)C1	108	104